Enthalpies of isomers (computed, isolated molecules, 298.15 K, ±0.2 kcal/mol)

**C14H18N2**

isomer: relative enthalpy (kcal/mol)
- C(=N/[C@@H]1CC[C@@H]2NCC[C@@H]21)/c1ccccc1: 6.0
- C(=N/[C@@H]1CC[C@H]2NCC[C@H]12)/c1ccccc1: 15.8
- C(=N/[C@@H]1CC[C@@H]2NCC[C@H]21)/c1ccccc1: 15.9
- C(=N\[C@@H]1CC[C@@H]2NCC[C@@H]21)/c1ccccc1: 0.0

**C7H7N**

- C=CC(=C)/C=C/C#N: 0.0
- C=CC(=C)/C=C\C#N: 0.7